# Calculated isomers (gas phase, 298.15 K, from a machine-learned potential, ±1.8 kJ/mol)

## C9H14N2O

isomer: relative enthalpy (kJ/mol)
C[C@@H](CO)[C@H](C)c1ccncn1: 30
CC1CCN(C(=O)CC#N)CC1: 0

## C19H17N5

C(#C[C@H]1C[C@@H]2CCN[C@H]2C1)c1cc2cnccc2c2nncnc12: 49
C(#C[C@H]1C[C@H]2CCN[C@@H]2C1)c1cc2cnccc2c2nncnc12: 48
C(#C[C@H]1C[C@H]2CCN[C@H]2C1)c1cc2cnccc2c2nncnc12: 9
C(#C[C@H]1C[C@@H]2CCN[C@@H]2C1)c1cc2cnccc2c2nncnc12: 0